Molecules relaxed and distorted, calculated positions (pm). Atoms in the order of the SMILES, hydrogens last

# C=C/C=C(\C=O)c1ccc([N+](=O)[O-])cc1

Relaxed:
C1: at (141.5, -336.0, 261.0)
C2: at (120.4, -203.7, 260.3)
C3: at (71.3, -136.1, 141.8)
C4: at (45.3, -4.1, 125.0)
C5: at (69.1, 92.5, 234.3)
O6: at (46.8, 211.4, 226.2)
C7: at (-8.3, 45.4, -3.7)
C8: at (40.0, 163.1, -61.9)
C9: at (-7.9, 205.8, -184.8)
C10: at (-105.8, 130.8, -248.0)
N11: at (-157.4, 176.0, -377.8)
O12: at (-109.5, 277.7, -425.5)
O13: at (-245.2, 108.9, -430.2)
C14: at (-157.5, 14.9, -192.4)
C15: at (-107.9, -27.1, -69.9)
H16: at (122.5, -396.0, 173.0)
H17: at (177.8, -386.8, 349.1)
H18: at (140.3, -147.0, 350.3)
H19: at (54.5, -201.1, 56.6)
H20: at (109.3, 50.5, 327.6)
H21: at (115.4, 221.0, -11.2)
H22: at (29.1, 295.6, -231.7)
H23: at (-234.9, -39.5, -244.1)
H24: at (-148.6, -116.0, -23.9)

129 zJ higher:
C1: at (142.3, -338.3, 259.6)
C2: at (120.4, -201.4, 257.1)
C3: at (70.2, -133.8, 143.4)
C4: at (46.9, -4.7, 124.8)
C5: at (68.9, 88.7, 239.8)
O6: at (43.8, 213.0, 229.9)
C7: at (-6.7, 44.4, -3.9)
C8: at (40.6, 165.5, -57.2)
C9: at (-7.7, 205.6, -183.9)
C10: at (-104.1, 134.4, -245.0)
N11: at (-156.9, 177.3, -378.2)
O12: at (-111.0, 274.6, -425.4)
O13: at (-244.7, 106.4, -430.5)
C14: at (-156.4, 15.3, -195.5)
C15: at (-108.3, -26.7, -68.9)
H16: at (128.7, -391.3, 174.5)
H17: at (178.6, -387.3, 351.1)
H18: at (140.0, -145.3, 351.1)
H19: at (52.2, -203.8, 58.7)
H20: at (111.3, 50.1, 326.9)
H21: at (113.1, 218.9, -13.6)
H22: at (29.8, 295.6, -230.9)
H23: at (-233.5, -39.6, -244.2)
H24: at (-150.1, -114.0, -26.7)

# C#C[C@@H]1N[C@@H]1OC(C)=O

42 zJ higher:
C1: at (-183.5, -60.4, -183.5)
C2: at (-63.2, -69.9, -169.8)
C3: at (72.4, -82.4, -160.2)
N4: at (134.5, -183.4, -71.7)
C5: at (139.3, -50.7, -27.0)
O6: at (53.5, -24.1, 78.7)
C7: at (21.8, 107.8, 92.7)
C8: at (-76.0, 127.7, 204.0)
O9: at (69.4, 189.5, 21.8)
H10: at (-293.4, -57.3, -189.3)
H11: at (137.2, -60.4, -247.5)
H12: at (59.1, -234.4, -24.6)
H13: at (238.0, -5.6, -20.3)
H14: at (-41.0, 78.4, 293.1)
H15: at (-169.6, 80.8, 176.6)
H16: at (-93.8, 234.6, 219.3)

Relaxed:
C1: at (-185.5, -62.3, -181.8)
C2: at (-65.7, -69.7, -171.0)
C3: at (77.2, -79.9, -157.9)
N4: at (135.1, -187.8, -72.5)
C5: at (138.6, -52.1, -26.1)
O6: at (52.3, -23.3, 80.6)
C7: at (21.4, 108.6, 93.3)
C8: at (-76.7, 129.4, 204.3)
O9: at (68.5, 193.4, 22.7)
H10: at (-290.9, -55.6, -192.3)
H11: at (134.4, -59.5, -247.2)
H12: at (59.0, -236.5, -26.1)
H13: at (235.1, -4.3, -18.7)
H14: at (-39.9, 83.3, 295.7)
H15: at (-170.6, 81.0, 178.0)
H16: at (-92.4, 235.6, 218.9)

# C[S@@](=O)[C@@H](C=O)/C=C/c1ccc(N)cc1

Relaxed:
C1: at (-64.1, -166.2, -325.7)
S2: at (-176.7, -241.8, -207.8)
O3: at (-213.5, -374.1, -263.2)
C4: at (-54.1, -271.0, -70.8)
C5: at (46.0, -371.9, -121.4)
O6: at (157.9, -342.0, -155.9)
C7: at (4.2, -141.5, -27.2)
C8: at (-59.9, -57.7, 55.5)
C9: at (-12.8, 72.9, 101.3)
C10: at (-96.9, 152.3, 179.6)
C11: at (-57.6, 277.3, 225.0)
C12: at (68.8, 327.0, 193.6)
N13: at (107.5, 454.6, 233.7)
C14: at (154.1, 248.2, 115.3)
C15: at (113.9, 123.8, 70.3)
H16: at (19.2, -232.9, -346.3)
H17: at (-29.7, -70.6, -286.7)
H18: at (-123.5, -150.9, -415.5)
H19: at (-117.3, -317.1, 5.3)
H20: at (9.4, -475.0, -129.8)
H21: at (100.8, -117.0, -69.4)
H22: at (-157.3, -87.5, 93.4)
H23: at (-195.5, 115.4, 205.2)
H24: at (-125.2, 336.9, 284.9)
H25: at (60.2, 489.2, 315.4)
H26: at (207.0, 468.5, 239.7)
H27: at (252.5, 285.6, 89.9)
H28: at (182.9, 65.3, 11.1)

61 zJ higher:
C1: at (-63.1, -168.0, -322.6)
S2: at (-178.7, -241.8, -208.2)
O3: at (-210.4, -375.3, -260.4)
C4: at (-54.0, -269.0, -70.9)
C5: at (47.9, -371.5, -125.9)
O6: at (157.2, -341.2, -154.8)
C7: at (5.6, -142.0, -25.9)
C8: at (-59.6, -58.2, 57.7)
C9: at (-14.2, 73.9, 99.9)
C10: at (-95.1, 148.2, 180.4)
C11: at (-56.6, 278.2, 223.1)
C12: at (69.2, 325.9, 193.9)
N13: at (110.3, 454.9, 232.2)
C14: at (151.5, 246.3, 115.7)
C15: at (112.8, 121.5, 68.0)
H16: at (20.5, -230.8, -345.5)
H17: at (-27.7, -70.3, -286.1)
H18: at (-122.0, -147.9, -413.3)
H19: at (-115.9, -319.1, 3.4)
H20: at (9.6, -474.7, -129.3)
H21: at (100.4, -113.8, -71.8)
H22: at (-159.4, -89.0, 96.8)
H23: at (-193.3, 115.8, 206.1)
H24: at (-126.7, 335.7, 287.5)
H25: at (62.7, 490.4, 315.1)
H26: at (204.9, 465.0, 239.1)
H27: at (250.0, 284.7, 89.8)
H28: at (185.9, 61.4, 8.6)

# CC(C)[C@H]1C=C[C@H](CO)C=C1

775 zJ higher:
C1: at (160.3, 277.5, 49.6)
C2: at (153.8, 123.5, 48.8)
C3: at (150.3, 71.7, 180.6)
C4: at (68.6, 65.1, -47.9)
C5: at (106.2, -80.0, -68.7)
C6: at (3.6, -180.8, -40.9)
C7: at (-137.8, -159.4, -9.9)
C8: at (-242.8, -231.2, -107.3)
O9: at (-213.2, -173.7, -240.7)
C10: at (-172.6, -8.6, 0.1)
C11: at (-76.8, 86.9, -20.0)
H12: at (171.2, 310.7, -57.0)
H13: at (233.9, 321.6, 110.2)
H14: at (65.2, 318.3, 89.3)
H15: at (257.9, 99.6, 23.5)
H16: at (145.2, -38.9, 199.1)
H17: at (23.6, 99.2, 230.2)
H18: at (212.5, 91.7, 277.8)
H19: at (73.2, 111.2, -137.7)
H20: at (183.9, -121.8, -94.8)
H21: at (30.4, -287.2, -59.6)
H22: at (-156.9, -210.1, 92.9)
H23: at (-338.0, -209.8, -80.3)
H24: at (-205.6, -338.9, -98.1)
H25: at (-114.7, -163.8, -257.5)
H26: at (-258.7, 20.5, 24.3)
H27: at (-110.0, 181.6, -17.5)

Relaxed:
C1: at (154.7, 276.4, 47.5)
C2: at (162.2, 124.1, 50.3)
C3: at (140.1, 71.6, 191.6)
C4: at (64.2, 60.5, -51.3)
C5: at (92.5, -86.0, -66.0)
C6: at (3.7, -182.6, -42.0)
C7: at (-139.2, -157.0, -4.5)
C8: at (-232.1, -226.1, -104.9)
O9: at (-218.8, -174.5, -235.9)
C10: at (-169.1, -10.6, 4.9)
C11: at (-79.5, 85.7, -16.9)
H12: at (169.1, 315.1, -53.4)
H13: at (231.4, 319.5, 111.7)
H14: at (58.1, 311.6, 83.9)
H15: at (262.7, 94.9, 18.1)
H16: at (145.8, -37.1, 195.1)
H17: at (41.7, 101.1, 228.2)
H18: at (215.1, 112.1, 259.5)
H19: at (85.4, 108.9, -147.4)
H20: at (193.8, -113.0, -94.2)
H21: at (33.6, -286.5, -52.2)
H22: at (-159.6, -204.4, 92.3)
H23: at (-336.1, -210.5, -76.4)
H24: at (-212.2, -333.8, -103.4)
H25: at (-124.9, -164.8, -253.7)
H26: at (-271.5, 16.3, 28.5)
H27: at (-111.2, 189.0, -10.0)

# CC/C=C/CS(C)(=O)=O

249 zJ higher:
C1: at (-239.0, -172.0, 73.4)
C2: at (-213.9, -99.8, -54.2)
C3: at (-129.6, 20.0, -50.3)
C4: at (-10.7, 36.5, -106.6)
C5: at (88.3, 149.9, -87.2)
S6: at (248.0, 93.3, -25.8)
C7: at (212.2, 24.4, 128.1)
O8: at (292.7, -0.3, -108.9)
O9: at (319.7, 220.1, -12.5)
H10: at (-274.7, -103.6, 159.9)
H11: at (-306.8, -251.7, 65.8)
H12: at (-141.2, -208.8, 105.0)
H13: at (-185.0, -168.3, -135.9)
H14: at (-312.4, -47.5, -96.9)
H15: at (-150.8, 89.0, 30.1)
H16: at (23.3, -34.9, -179.2)
H17: at (109.5, 194.6, -177.4)
H18: at (45.8, 220.0, -20.0)
H19: at (297.7, -4.4, 163.5)
H20: at (147.7, -61.1, 112.1)
H21: at (162.8, 99.5, 189.0)

Relaxed:
C1: at (-236.6, -170.9, 75.3)
C2: at (-216.6, -95.9, -56.2)
C3: at (-122.5, 19.2, -40.7)
C4: at (-8.1, 33.4, -107.9)
C5: at (84.6, 148.7, -88.3)
S6: at (244.7, 98.6, -27.8)
C7: at (210.6, 28.2, 130.5)
O8: at (293.4, -5.8, -113.3)
O9: at (322.6, 217.4, -7.9)
H10: at (-274.2, -104.0, 152.7)
H11: at (-308.3, -252.0, 63.6)
H12: at (-142.6, -213.3, 110.4)
H13: at (-178.8, -163.6, -132.8)
H14: at (-313.1, -58.8, -91.2)
H15: at (-150.4, 95.3, 31.8)
H16: at (22.6, -41.4, -180.1)
H17: at (109.5, 198.7, -182.2)
H18: at (45.4, 222.6, -18.5)
H19: at (307.0, -3.7, 169.4)
H20: at (144.1, -56.8, 118.6)
H21: at (167.1, 104.3, 194.7)

# C=C(C)[C@@H]1C(=O)NC(=O)[C@@H]1c1ccccc1

Relaxed:
C1: at (104.6, 67.5, -241.5)
C2: at (28.9, 107.0, -139.1)
C3: at (75.9, 207.8, -38.5)
C4: at (-110.5, 51.5, -122.5)
C5: at (-209.7, 166.5, -108.3)
O6: at (-242.1, 246.3, -192.3)
N7: at (-254.3, 166.6, 22.7)
C8: at (-209.2, 60.7, 99.7)
O9: at (-233.3, 46.6, 217.0)
C10: at (-133.6, -32.7, 6.4)
C11: at (-13.0, -103.5, 63.0)
C12: at (44.6, -70.8, 185.5)
C13: at (157.8, -138.6, 230.1)
C14: at (214.3, -239.6, 153.4)
C15: at (156.7, -273.3, 31.3)
C16: at (43.9, -205.7, -13.1)
H17: at (68.5, -4.0, -314.2)
H18: at (204.8, 106.1, -254.9)
H19: at (178.7, 236.8, -58.7)
H20: at (71.2, 167.8, 62.9)
H21: at (13.7, 297.5, -41.7)
H22: at (-136.4, -5.0, -211.7)
H23: at (-316.1, 237.3, 59.1)
H24: at (-207.6, -109.3, -18.8)
H25: at (0.2, 5.6, 247.6)
H26: at (201.1, -112.4, 325.6)
H27: at (301.9, -292.2, 188.5)
H28: at (199.6, -352.0, -29.1)
H29: at (-0.3, -232.1, -108.4)

1394 zJ higher:
C1: at (112.5, 61.1, -241.0)
C2: at (37.5, 101.2, -141.0)
C3: at (63.1, 212.0, -29.3)
C4: at (-109.7, 55.3, -114.6)
C5: at (-206.2, 168.0, -119.1)
O6: at (-240.2, 244.7, -196.5)
N7: at (-254.5, 165.7, 24.3)
C8: at (-213.9, 59.5, 112.1)
O9: at (-234.4, 46.8, 215.5)
C10: at (-140.4, -19.1, -0.5)
C11: at (-15.0, -103.4, 50.6)
C12: at (59.7, -78.9, 193.5)
C13: at (149.2, -134.0, 229.8)
C14: at (224.5, -235.7, 140.7)
C15: at (151.1, -271.9, 34.0)
C16: at (51.5, -200.7, -19.1)
H17: at (76.1, 2.1, -308.3)
H18: at (208.7, 109.1, -242.1)
H19: at (177.0, 227.4, -53.7)
H20: at (74.4, 181.2, 67.7)
H21: at (14.0, 296.1, -47.3)
H22: at (-126.3, 0.1, -199.1)
H23: at (-314.2, 233.9, 66.8)
H24: at (-216.3, -117.8, -17.4)
H25: at (-2.0, 7.0, 240.5)
H26: at (203.2, -104.9, 321.1)
H27: at (309.9, -293.7, 195.0)
H28: at (197.5, -352.7, -31.3)
H29: at (9.0, -232.6, -108.2)